# Isomers, calculated (gas phase, 298.15 K, machine-learned potential, ±0.009 eV)

## C10H9F3O2

| isomer | ΔH relative to the lowest isomer listed (eV) |
| --- | --- |
| FC(F)(F)OC/C=C\Oc1ccccc1 | 0.000 |
| FC(F)(F)OC/C=C/Oc1ccccc1 | 0.007 |

## C5H9N

| isomer | ΔH relative to the lowest isomer listed (eV) |
| --- | --- |
| N/C=C\C1CC1 | 0.000 |
| N/C=C/C1CC1 | 0.053 |